**Electron affinities of radicals (calculated, gas phase, 298.15 K, machine-learned potential, ±0.5 kcal/mol)**

{"radical": "C#CN1CCC(C[NH])CC1=O", "anion": "C#CN1CCC(C[NH-])CC1=O", "electron_affinity_kcal_per_mol": 31.6}
{"radical": "C#CN1CCC(CC)[CH]C1=O", "anion": "C#CN1CCC(CC)[CH-]C1=O", "electron_affinity_kcal_per_mol": 42.0}
{"radical": "C#CN1CCC(C)[CH]C1=O", "anion": "C#CN1CCC(C)[CH-]C1=O", "electron_affinity_kcal_per_mol": 42.1}
{"radical": "C#CN1CCC(C2CC2)[CH]C1=O", "anion": "C#CN1CCC(C2CC2)[CH-]C1=O", "electron_affinity_kcal_per_mol": 42.5}
{"radical": "C#CN1CCC(C(C)(C)C)[CH]C1=O", "anion": "C#CN1CCC(C(C)(C)C)[CH-]C1=O", "electron_affinity_kcal_per_mol": 42.8}
{"radical": "C#CN1CCC(Cc2ccccc2)[CH]C1=O", "anion": "C#CN1CCC(Cc2ccccc2)[CH-]C1=O", "electron_affinity_kcal_per_mol": 43.8}
{"radical": "C#CC1[CH]C(=O)N(SC)CC1", "anion": "C#CC1[CH-]C(=O)N(SC)CC1", "electron_affinity_kcal_per_mol": 43.9}
{"radical": "C#CN1CCC(C=C)[CH]C1=O", "anion": "C#CN1CCC(C=C)[CH-]C1=O", "electron_affinity_kcal_per_mol": 45.0}
{"radical": "C#CN1CCC(CN)[CH]C1=O", "anion": "C#CN1CCC(CN)[CH-]C1=O", "electron_affinity_kcal_per_mol": 45.3}
{"radical": "C#CN1CCC(C(=O)OC)[CH]C1=O", "anion": "C#CN1CCC(C(=O)OC)[CH-]C1=O", "electron_affinity_kcal_per_mol": 47.6}
{"radical": "C#CN1CC[C](C(=O)OC)CC1=O", "anion": "C#CN1CC[C-](C(=O)OC)CC1=O", "electron_affinity_kcal_per_mol": 47.6}
{"radical": "C#CN1CC[C](C(C)=O)CC1=O", "anion": "C#CN1CC[C-](C(C)=O)CC1=O", "electron_affinity_kcal_per_mol": 48.6}
{"radical": "C#CN1CCC(C(=O)O)[CH]C1=O", "anion": "C#CN1CCC(C(=O)O)[CH-]C1=O", "electron_affinity_kcal_per_mol": 49.4}
{"radical": "C#CN1CCC(C(C)=O)[CH]C1=O", "anion": "C#CN1CCC(C(C)=O)[CH-]C1=O", "electron_affinity_kcal_per_mol": 49.5}
{"radical": "C#CN1CC[C](C(=O)O)CC1=O", "anion": "C#CN1CC[C-](C(=O)O)CC1=O", "electron_affinity_kcal_per_mol": 49.9}
{"radical": "C#CN1CCC(C(F)(F)F)[CH]C1=O", "anion": "C#CN1CCC(C(F)(F)F)[CH-]C1=O", "electron_affinity_kcal_per_mol": 52.4}
{"radical": "C#CN1CCC(C([CH2])=O)CC1=O", "anion": "C#CN1CCC(C([CH2-])=O)CC1=O", "electron_affinity_kcal_per_mol": 55.9}
{"radical": "[C]#CN1CCC(CC)CC1=O", "anion": "[C-]#CN1CCC(CC)CC1=O", "electron_affinity_kcal_per_mol": 62.2}
{"radical": "[C]#CN1CCC(C2CC2)CC1=O", "anion": "[C-]#CN1CCC(C2CC2)CC1=O", "electron_affinity_kcal_per_mol": 62.3}
{"radical": "[C]#CN1CCC(C)CC1=O", "anion": "[C-]#CN1CCC(C)CC1=O", "electron_affinity_kcal_per_mol": 62.3}
{"radical": "[C]#CN1CCC(C(C)(C)C)CC1=O", "anion": "[C-]#CN1CCC(C(C)(C)C)CC1=O", "electron_affinity_kcal_per_mol": 62.4}
{"radical": "[C]#CN1CCC(Cc2ccccc2)CC1=O", "anion": "[C-]#CN1CCC(Cc2ccccc2)CC1=O", "electron_affinity_kcal_per_mol": 62.8}
{"radical": "[C]#CN1CCC(CN)CC1=O", "anion": "[C-]#CN1CCC(CN)CC1=O", "electron_affinity_kcal_per_mol": 62.8}
{"radical": "[C]#CN1CCC(C=C)CC1=O", "anion": "[C-]#CN1CCC(C=C)CC1=O", "electron_affinity_kcal_per_mol": 63.5}
{"radical": "[C]#CN1CCC(C(=O)OC)CC1=O", "anion": "[C-]#CN1CCC(C(=O)OC)CC1=O", "electron_affinity_kcal_per_mol": 65.1}
{"radical": "[C]#CN1CCC(C(=O)O)CC1=O", "anion": "[C-]#CN1CCC(C(=O)O)CC1=O", "electron_affinity_kcal_per_mol": 66.3}
{"radical": "[C]#CN1CCC(C(C)=O)CC1=O", "anion": "[C-]#CN1CCC(C(C)=O)CC1=O", "electron_affinity_kcal_per_mol": 66.4}
{"radical": "[C]#CN1CCC(C(F)(F)F)CC1=O", "anion": "[C-]#CN1CCC(C(F)(F)F)CC1=O", "electron_affinity_kcal_per_mol": 69.0}
{"radical": "[C]#CC1CCN(SC)C(=O)C1", "anion": "[C-]#CC1CCN(SC)C(=O)C1", "electron_affinity_kcal_per_mol": 78.3}
{"radical": "C#CN1CCC(C([O])=O)CC1=O", "anion": "C#CN1CCC(C(=O)[O-])CC1=O", "electron_affinity_kcal_per_mol": 91.3}